Proton affinities (computed, isolated molecules, 298.15 K, ±2 kJ/mol)

**C=CC1CCN(C#N)C1**

ion formed: atom | proton affinity (kJ/mol)
C=CC1CCN(C#[NH+])C1: N | 878
C=CC1CC[NH+](C#N)C1: N | 820

**CSC(=O)C[N+](=O)[O-]**

CSC(=[OH+])C[N+](=O)[O-]: O | 814
C[SH+]C(=O)C[N+](=O)[O-]: S | 745

**CC(CN)OS(C)(=O)=O**

CC(C[NH3+])OS(C)(=O)=O: N | 942

**O=CCOC(=O)C(O)F**

O=CCOC(=[OH+])C(O)F: O | 794
O=CC[OH+]C(=O)C(O)F: O | 732

**CNc1cnns1**

CNc1c[nH+]ns1: N | 914
CNc1cn[nH+]s1: N | 913
C[NH2+]c1cnns1: N | 821